Computed isomers (gas phase, 298.15 K)

C15H24N4O3S (±1.4 kJ/mol):

isomer,ΔH relative to the lowest isomer listed (kJ/mol)
C=C[C@H]1[C@@H](C)COCS[C@H]1[C@@](N)(CCC(=O)O)Nc1c[nH]cn1,14.9
C=C[C@H]1[C@@H](C)COCS[C@@H]1[C@](N)(CCC(=O)O)Nc1c[nH]cn1,17.2
C=C[C@H]1[C@@H](C)COCS[C@@H]1[C@@](N)(CCC(=O)O)Nc1c[nH]cn1,1.6
C=C[C@H]1[C@H](C)COCS[C@H]1[C@](N)(CCC(=O)O)Nc1c[nH]cn1,0.0

C8H9NO (±0.8 kJ/mol):

isomer,ΔH relative to the lowest isomer listed (kJ/mol)
C#C[C@H]1NC(=O)[C@@H]1C(=C)C,0.0
C#C[C@H]1NC(=O)[C@H]1C(=C)C,1.9

C10H16N2O6S2 (±1.3 kJ/mol):

isomer,ΔH relative to the lowest isomer listed (kJ/mol)
C#CN1CO[C@H]2[C@@H](C[C@H]2S(=O)(=O)COCS(N)(=O)=O)C1,41.6
C#CN1CO[C@H]2[C@H](C[C@H]2S(=O)(=O)COCS(N)(=O)=O)C1,12.8
C#CN1CO[C@H]2[C@H](C[C@@H]2S(=O)(=O)COCS(N)(=O)=O)C1,0.0
C#CN1CO[C@H]2[C@@H](C[C@@H]2S(=O)(=O)COCS(N)(=O)=O)C1,39.9

C7H6N2O (±1.9 kJ/mol):

isomer,ΔH relative to the lowest isomer listed (kJ/mol)
c1coc(-c2cc[nH]n2)c1,163.3
Oc1nc2ccccc2[nH]1,0.0

C10H13N (±0.9 kJ/mol):

isomer,ΔH relative to the lowest isomer listed (kJ/mol)
NC/C=C\Cc1ccccc1,7.2
NC/C=C/Cc1ccccc1,0.0

C7H13F3O3Si (±3 kJ/mol):

isomer,ΔH relative to the lowest isomer listed (kJ/mol)
C[Si](C)(C)COC(=O)OCC(F)(F)F,33.4
C[Si](C)(C)CC(=O)OCOC(F)(F)F,0.0

C8H15NO2 (±0.9 kJ/mol):

isomer,ΔH relative to the lowest isomer listed (kJ/mol)
CC(=O)O[C@H]1CC[C@H]1N(C)C,11.5
CC(=O)O[C@H]1CC[C@@H]1N(C)C,0.0

C6H7N3O (±1.9 kJ/mol):

isomer,ΔH relative to the lowest isomer listed (kJ/mol)
CC(=O)c1cnc(C)nn1,0.0
CN(C)c1coc(C#N)n1,28.5